Deprotonation enthalpies (computed, gas phase, 298.15 K, machine-learned potential, ±2 kJ/mol):

O=C1CC(Br)CN1CO

ion formed: atom | deprotonation enthalpy (kJ/mol)
O=C1CC(Br)CN1C[O-]: O | 1500

O=C1CC(Br)CN1O

O=C1CC(Br)CN1[O-]: O | 1456